**Conformers, computed (isolated molecules, atoms numbered as in the SMILES, hydrogens last, ±0.1 kcal/mol)**

CC(=O)CC(=O)CCC(=O)CO:

conformer	shape	energy above the lowest (kcal/mol)
1	C1-C2-C4-C5 81°; C2-C4-C5-O6 -107°; C4-C5-C7-C8 -159°; C5-C7-C8-C9 61°; C7-C8-C9-O10 13°; hydrogen bond O12-H···O10 2.04 Å	0.00
2	C1-C2-C4-C5 93°; C2-C4-C5-O6 -88°; C4-C5-C7-C8 -175°; C5-C7-C8-C9 -66°; C7-C8-C9-O10 -32°; hydrogen bond O12-H···O10 2.04 Å	0.21
3	C1-C2-C4-C5 76°; C2-C4-C5-O6 -11°; C4-C5-C7-C8 152°; C5-C7-C8-C9 -64°; C7-C8-C9-O10 -5°; hydrogen bond O12-H···O10 2.04 Å	1.07
4	C1-C2-C4-C5 170°; C2-C4-C5-O6 -100°; C4-C5-C7-C8 -168°; C5-C7-C8-C9 -173°; C7-C8-C9-O10 11°; hydrogen bond O12-H···O10 2.02 Å	2.16

CC(=O)CC(=O)CCC(=O)[SiH3]:

conformer	shape	energy above the lowest (kcal/mol)
1	C1-C2-C4-C5 -74°; C2-C4-C5-O6 5°; C4-C5-C7-C8 -145°; C5-C7-C8-C9 64°; C7-C8-C9-O10 -2°	0.00
2	C1-C2-C4-C5 179°; C2-C4-C5-O6 -119°; C4-C5-C7-C8 139°; C5-C7-C8-C9 -63°; C7-C8-C9-O10 0°	0.03
3	C1-C2-C4-C5 -72°; C2-C4-C5-O6 4°; C4-C5-C7-C8 -142°; C5-C7-C8-C9 63°; C7-C8-C9-O10 -3°	0.03
4	C1-C2-C4-C5 -89°; C2-C4-C5-O6 78°; C4-C5-C7-C8 61°; C5-C7-C8-C9 -84°; C7-C8-C9-O10 -20°	0.07
5	C1-C2-C4-C5 -176°; C2-C4-C5-O6 -94°; C4-C5-C7-C8 -75°; C5-C7-C8-C9 78°; C7-C8-C9-O10 17°	0.33